Conformers (computed, gas phase, atoms numbered as in the SMILES, hydrogens last, ±0.004 eV):

CCC/C=C\c1cccc(Cc2ccccc2)c1:

conformer,shape,ΔE (eV)
1,C1-C2-C3-C4 -67°; C2-C3-C4-C5 125°; C4-C5-C6-C7 132°; C9-C10-C11-C12 -140°; C10-C11-C12-C13 50°,0.000
2,C1-C2-C3-C4 173°; C2-C3-C4-C5 108°; C4-C5-C6-C7 144°; C9-C10-C11-C12 167°; C10-C11-C12-C13 102°,0.003
3,C1-C2-C3-C4 -65°; C2-C3-C4-C5 136°; C4-C5-C6-C7 -141°; C9-C10-C11-C12 137°; C10-C11-C12-C13 122°,0.030
4,C1-C2-C3-C4 177°; C2-C3-C4-C5 108°; C4-C5-C6-C7 -40°; C9-C10-C11-C12 118°; C10-C11-C12-C13 139°,0.068

CCC/C=C/c1cccc(Cl)c1:

conformer,shape,ΔE (eV)
1,C1-C2-C3-C4 179°; C2-C3-C4-C5 119°; C4-C5-C6-C7 -165°,0.000
2,C1-C2-C3-C4 65°; C2-C3-C4-C5 -117°; C4-C5-C6-C7 168°,0.000
3,C1-C2-C3-C4 178°; C2-C3-C4-C5 118°; C4-C5-C6-C7 11°,0.002
4,C1-C2-C3-C4 -65°; C2-C3-C4-C5 119°; C4-C5-C6-C7 -13°,0.002
5,C1-C2-C3-C4 -65°; C2-C3-C4-C5 118°; C4-C5-C6-C7 13°,0.004

CCC/C=C\c1cccc(Cl)c1:

conformer,shape,ΔE (eV)
1,C1-C2-C3-C4 -180°; C2-C3-C4-C5 -109°; C4-C5-C6-C7 -141°,0.000
2,C1-C2-C3-C4 179°; C2-C3-C4-C5 109°; C4-C5-C6-C7 -42°,0.008
3,C1-C2-C3-C4 179°; C2-C3-C4-C5 136°; C4-C5-C6-C7 39°,0.014
4,C1-C2-C3-C4 -66°; C2-C3-C4-C5 134°; C4-C5-C6-C7 40°,0.015
5,C1-C2-C3-C4 69°; C2-C3-C4-C5 -125°; C4-C5-C6-C7 47°,0.031